Bond dissociation enthalpies (calculated, gas phase, 298.15 K, some bonds left out, ±0.5 kcal/mol)

NCC1CCCC([N+](=O)[O-])O1

bond: radicals formed | bond dissociation enthalpy (kcal/mol)
C-H: NCC1[CH]CCC([N+](=O)[O-])O1 + hydrogen atom, [H] | 100.7
N-H: [NH]CC1CCCC([N+](=O)[O-])O1 + hydrogen atom, [H] | 100.5
C-H: NCC1C[CH]CC([N+](=O)[O-])O1 + hydrogen atom, [H] | 99.7
C-H: NC[C]1CCCC([N+](=O)[O-])O1 + hydrogen atom, [H] | 96.8
C-H: N[CH]C1CCCC([N+](=O)[O-])O1 + hydrogen atom, [H] | 92.9
C-N: amino radical, [NH2] + [CH2]C1CCCC([N+](=O)[O-])O1 | 87.7
C-C: [CH2]N + O=[N+]([O-])C1CCC[CH]O1 | 83.5
C-N: NCC1CCC[CH]O1 + O=[N+][O-] | 60.4

O=CCSCC(F)(F)F

C-F: O=CCSC[C](F)F + fluorine atom, [F] | 125.8
C-H: O=CCS[CH]C(F)(F)F + hydrogen atom, [H] | 96.3
C-C: [CH2]SCC=O + F[C](F)F | 92.0
C-H: O=[C]CSCC(F)(F)F + hydrogen atom, [H] | 89.7
C-H: O=C[CH]SCC(F)(F)F + hydrogen atom, [H] | 85.4
C-C: formyl radical, [CH]=O + [CH2]SCC(F)(F)F | 77.1
C-S: O=CC[S] + [CH2]C(F)(F)F | 75.5
C-S: [CH2]C=O + FC(F)(F)C[S] | 67.5

CC(=O)Oc1ccnc(S(C)(=O)=O)c1

C-H: CC(=O)Oc1[c]c(S(C)(=O)=O)ncc1 + hydrogen atom, [H] | 116.7
C-H: CC(=O)Oc1[c]cnc(S(C)(=O)=O)c1 + hydrogen atom, [H] | 114.2
C-H: CC(=O)Oc1c[c]nc(S(C)(=O)=O)c1 + hydrogen atom, [H] | 109.0
C-H: [CH2]S(=O)(=O)c1cc(OC(C)=O)ccn1 + hydrogen atom, [H] | 105.1
C-O: CC([O])=O + CS(=O)(=O)c1c[c]ccn1 | 100.0
C-H: [CH2]C(=O)Oc1ccnc(S(C)(=O)=O)c1 + hydrogen atom, [H] | 98.9
C-C: methyl radical, [CH3] + CS(=O)(=O)c1cc(O[C]=O)ccn1 | 94.5
C-O: acetyl radical, C[C]=O + CS(=O)(=O)c1cc([O])ccn1 | 83.4
C-S: CC(=O)Oc1c[c]ncc1 + C[S](=O)=O | 76.8
C-S: CC(=O)Oc1ccnc([S](=O)=O)c1 + methyl radical, [CH3] | 73.4